## Conformers, calculated (isolated molecules, atoms numbered as in the SMILES, hydrogens last, from a machine-learned potential, ±0.1 kcal/mol)

### O=S(=O)(C1CCCCCCC1)[C@@]12CCCC[C@H]1CCN2

conformer	shape	relative energy (kcal/mol)
1	O1-S2-C4-C5 58°; O1-S2-C12-C13 -26°; S2 on C12 axial; N20 on C12 equatorial; C18 on C17 equatorial	0.00
2	O1-S2-C4-C5 -166°; O1-S2-C12-C13 -9°; S2 on C12 axial; N20 on C12 equatorial; C18 on C17 equatorial	0.34
3	O1-S2-C4-C5 61°; O1-S2-C12-C13 -156°; S2 on C12 axial; N20 on C12 equatorial; C18 on C17 equatorial	0.44
4	O1-S2-C4-C5 66°; O1-S2-C12-C13 164°; S2 on C12 axial; N20 on C12 equatorial; C18 on C17 equatorial	0.50
5	O1-S2-C4-C5 -48°; O1-S2-C12-C13 -65°; S2 on C12 axial; N20 on C12 equatorial; C18 on C17 equatorial	1.11

### Fc1ccc(Cc2ccccc2)cc1

conformer	shape	relative energy (kcal/mol)
1	C4-C5-C6-C7 123°; C5-C6-C7-C8 120°	0.00
2	C4-C5-C6-C7 89°; C5-C6-C7-C8 -89°	0.43

### CC(C)(C)c1cccc(N(C(=O)c2cnncn2)[Si](C)(C)C)c1

conformer	shape	relative energy (kcal/mol)
1	C1-C2-C5-C6 1°; C8-C9-N10-C11 118°; C9-N10-C11-O12 167°; N10-C11-C13-C14 135°; C9-N10-Si19-C20 13°	0.00
2	C1-C2-C5-C6 60°; C8-C9-N10-C11 117°; C9-N10-C11-O12 168°; N10-C11-C13-C14 132°; C9-N10-Si19-C20 12°	0.22
3	C1-C2-C5-C6 2°; C8-C9-N10-C11 69°; C9-N10-C11-O12 -167°; N10-C11-C13-C14 -137°; C9-N10-Si19-C20 104°	0.25
4	C1-C2-C5-C6 60°; C8-C9-N10-C11 -67°; C9-N10-C11-O12 166°; N10-C11-C13-C14 139°; C9-N10-Si19-C20 15°	0.34
5	C1-C2-C5-C6 61°; C8-C9-N10-C11 68°; C9-N10-C11-O12 -174°; N10-C11-C13-C14 68°; C9-N10-Si19-C20 -8°	1.50

### CN(C)[C@@H](CC#N)CCC#N

conformer	shape	relative energy (kcal/mol)
1	C1-N2-C4-C5 76°; N2-C4-C5-C6 -170°; N2-C4-C8-C9 53°; C4-C8-C9-C10 56°	0.00
2	C1-N2-C4-C5 74°; N2-C4-C5-C6 -169°; N2-C4-C8-C9 52°; C4-C8-C9-C10 -81°	0.59
3	C1-N2-C4-C5 73°; N2-C4-C5-C6 -168°; N2-C4-C8-C9 57°; C4-C8-C9-C10 -179°	0.62
4	C1-N2-C4-C5 81°; N2-C4-C5-C6 -64°; N2-C4-C8-C9 52°; C4-C8-C9-C10 178°	1.39
5	C1-N2-C4-C5 82°; N2-C4-C5-C6 -65°; N2-C4-C8-C9 49°; C4-C8-C9-C10 -82°	1.88

### C#CCC(O)(O)[N+](=O)[O-]

conformer	shape	relative energy (kcal/mol)
1	C2-C3-C4-O5 62°; C3-C4-O5-H13 -108°; C3-C4-O6-H14 -157°; C3-C4-N7-O8 -59°; hydrogen bond O5-H···O9 1.89 Å	0.00
2	C2-C3-C4-O5 -55°; C3-C4-O5-H13 49°; C3-C4-O6-H14 172°; C3-C4-N7-O8 -153°	0.70
3	C2-C3-C4-O5 59°; C3-C4-O5-H13 132°; C3-C4-O6-H14 149°; C3-C4-N7-O8 45°; hydrogen bond O5-H···O9 1.88 Å	1.80

14
C#CCC(O)(O)[N+](=O)[O-] conformer 1, 0.00 kcal/mol
C 0.34 0.12 -2.66
C 0.01 0.58 -1.60
C -0.39 1.07 -0.28
C 0.08 0.15 0.83
O 1.43 0.00 0.93
O -0.47 0.59 2.01
N -0.51 -1.28 0.52
O -1.72 -1.37 0.44
O 0.29 -2.19 0.37
H 0.62 -0.27 -3.61
H -1.47 1.18 -0.22
H 0.07 2.04 -0.08
H 1.64 -0.89 0.62
H 0.08 0.26 2.72

14
C#CCC(O)(O)[N+](=O)[O-] conformer 2, 0.70 kcal/mol
C 0.06 2.86 0.31
C -0.41 1.75 0.26
C -0.92 0.39 0.15
C 0.24 -0.58 -0.01
O 1.09 -0.27 -1.06
O 0.88 -0.72 1.19
N -0.28 -1.97 -0.44
O 0.42 -2.91 -0.11
O -1.31 -2.03 -1.09
H 0.45 3.84 0.37
H -1.56 0.30 -0.72
H -1.49 0.11 1.03
H 1.31 0.67 -0.98
H 1.52 -1.43 1.09

14
C#CCC(O)(O)[N+](=O)[O-] conformer 3, 1.80 kcal/mol
C 1.98 1.27 1.86
C 1.41 0.44 1.21
C 0.72 -0.58 0.43
C -0.48 0.02 -0.29
O -0.15 1.04 -1.12
O -1.46 0.34 0.62
N -1.09 -1.12 -1.19
O -1.23 -2.22 -0.69
O -1.43 -0.79 -2.32
H 2.49 2.01 2.43
H 0.37 -1.38 1.07
H 1.39 -1.00 -0.32
H -0.60 0.86 -1.97
H -1.93 1.10 0.28

### CCCC(C)(C)C(N)=O

conformer	shape	relative energy (kcal/mol)
1	C1-C2-C3-C4 -175°; C2-C3-C4-C5 -62°; C3-C4-C7-N8 -130°; C4-C7-N8-H23 -178°	0.00
2	C1-C2-C3-C4 -176°; C2-C3-C4-C5 -63°; C3-C4-C7-N8 57°; C4-C7-N8-H23 174°	0.56
3	C1-C2-C3-C4 -179°; C2-C3-C4-C5 62°; C3-C4-C7-N8 109°; C4-C7-N8-H23 10°	1.23
4	C1-C2-C3-C4 63°; C2-C3-C4-C5 170°; C3-C4-C7-N8 -54°; C4-C7-N8-H23 -8°	1.87
5	C1-C2-C3-C4 -180°; C2-C3-C4-C5 61°; C3-C4-C7-N8 -179°; C4-C7-N8-H23 -177°	2.32